# Conformers (computed, isolated molecules, atoms numbered as in the SMILES, hydrogens last, ±0.1 kcal/mol)

## C#CCC(=C)CO/C=C/C#CC

| conformer | shape | relative energy (kcal/mol) |
| --- | --- | --- |
| 1 | C2-C3-C4-C5 -2°; C3-C4-C6-O7 55°; C4-C6-O7-C8 -178°; C6-O7-C8-C9 -1° | 0.00 |
| 2 | C2-C3-C4-C5 -122°; C3-C4-C6-O7 55°; C4-C6-O7-C8 -178°; C6-O7-C8-C9 -1° | 0.14 |
| 3 | C2-C3-C4-C5 -3°; C3-C4-C6-O7 41°; C4-C6-O7-C8 74°; C6-O7-C8-C9 -1° | 0.36 |
| 4 | C2-C3-C4-C5 116°; C3-C4-C6-O7 172°; C4-C6-O7-C8 -81°; C6-O7-C8-C9 5° | 0.73 |
| 5 | C2-C3-C4-C5 0°; C3-C4-C6-O7 180°; C4-C6-O7-C8 -180°; C6-O7-C8-C9 0° | 0.86 |

## C=C[C@@H](S/C=C\CCO)[Si](C)(C)C

| conformer | shape | relative energy (kcal/mol) |
| --- | --- | --- |
| 1 | C1-C2-C3-S4 126°; C2-C3-S4-C5 -60°; C3-S4-C5-C6 173°; C5-C6-C7-C8 103°; C6-C7-C8-O9 -64° | 0.00 |
| 2 | C1-C2-C3-S4 123°; C2-C3-S4-C5 -65°; C3-S4-C5-C6 -160°; C5-C6-C7-C8 -82°; C6-C7-C8-O9 -60° | 0.48 |
| 3 | C1-C2-C3-S4 124°; C2-C3-S4-C5 -67°; C3-S4-C5-C6 -151°; C5-C6-C7-C8 10°; C6-C7-C8-O9 66° | 1.12 |
| 4 | C1-C2-C3-S4 125°; C2-C3-S4-C5 -63°; C3-S4-C5-C6 -162°; C5-C6-C7-C8 -89°; C6-C7-C8-O9 179° | 1.20 |
| 5 | C1-C2-C3-S4 -14°; C2-C3-S4-C5 -68°; C3-S4-C5-C6 -171°; C5-C6-C7-C8 -115°; C6-C7-C8-O9 -64° | 1.86 |

## O=C[C@@H]1CO[C@H](Cl)C1

| conformer | shape | relative energy (kcal/mol) |
| --- | --- | --- |
| 1 | O1-C2-C3-C4 -30° | 0.00 |
| 2 | O1-C2-C3-C4 166° | 0.54 |